Dissociation curves, calculated (gas phase, molecules kept rigid in the shapes that they have in contact, zero with the same shapes far apart, from a machine-learned potential, ±0.4 kJ/mol)

C[C@@H]1O[C@@H]1CN and fluoroform, FC(F)F, N···C

distance (Å)  interaction energy (kJ/mol)
2.82          -8
3.02          -16
3.22          -18
3.42          -17
3.62          -15
3.92          -11
4.22          -9
4.72          -5
5.22          -3
6.22          -2
7.22          -1
9.22          0

C#CC/C=C/P and chloromethane, CCl, P···Cl

distance (Å)  interaction energy (kJ/mol)
3.36          -12
3.56          -16
3.76          -17
3.96          -16
4.16          -15
4.46          -13
4.76          -10
5.26          -7
5.76          -5
6.76          -2
7.76          -1
9.76          0

bromide, [Br-] and methane, C, Br···H

distance (Å)  interaction energy (kJ/mol)
2.46          -6
2.66          -10
2.86          -11
3.06          -10
3.26          -9
3.56          -7
3.86          -6
4.36          -4
4.86          -3
5.86          -1
6.86          -1
8.86          0

methylamine, CN and dimethyl ether, COC, N···O

distance (Å)  interaction energy (kJ/mol)
2.70          -5
2.90          -14
3.10          -16
3.30          -15
3.50          -13
3.80          -10
4.10          -7
4.60          -4
5.10          -2
6.10          -1
7.10          -1
9.10          0

NC(=O)NO and acetylene, C#C, H···C

distance (Å)  interaction energy (kJ/mol)
1.88          -9
2.08          -19
2.28          -21
2.48          -20
2.68          -17
2.98          -13
3.28          -9
3.78          -6
4.28          -3
5.28          -1
6.28          -1
8.28          0

methanethiol, CS and indole, c1ccc2[nH]ccc2c1, S···N

distance (Å)  interaction energy (kJ/mol)
3.01          -13
3.21          -22
3.41          -24
3.61          -23
3.81          -21
4.11          -16
4.41          -12
4.91          -8
5.41          -5
6.41          -2
7.41          -1
9.41          0